Bond strengths of N#CC(C(=O)O)C(=O)O (computed, gas phase, 298.15 K, ±0.02 eV):

bond	radicals formed	bond dissociation enthalpy (eV)
C-C	[C]#N + O=C(O)[CH]C(=O)O	4.474
C-C	N#C[CH]C(=O)O + O=[C]O	3.236
C-O	N#CC([C]=O)C(=O)O + [OH]	4.744
C-H	N#C[C](C(=O)O)C(=O)O + [H]	3.740
O-H	N#CC(C([O])=O)C(=O)O + [H]	4.868